# Geometry (computed, isolated molecules, Å, at the energy minimum)

## CC(=O)Oc1cc(B(O)O)n[nH]1, C5H7BN2O4

Rotational constants (GHz): 3.282, 0.411, 0.366

19
CC(=O)Oc1cc(B(O)O)n[nH]1 C5H7BN2O4
C -0.7821 1.6259 0.2858
N -1.7385 0.7067 0.0937
C 0.5014 1.0420 0.2009
H 1.7557 -4.4233 -0.7927
O -0.2950 4.0561 0.7503
B -1.2324 3.0921 0.5499
H -3.0896 2.6246 0.4195
C 2.0541 -3.4020 -0.5884
H 2.6334 -3.3555 0.3312
N -1.0899 -0.4491 -0.1130
H 2.6782 -3.0203 -1.3930
C 0.2504 -0.2810 -0.0540
O -2.5550 3.4083 0.5783
H -0.6973 4.9146 0.8967
O 1.1904 -1.2599 -0.2252
H 1.4601 1.5144 0.3085
H -1.5718 -1.3146 -0.2761
O -0.3055 -2.9285 -0.5216
C 0.8333 -2.5506 -0.4505

## CC(=O)[C@@H]1CCC[C@@H](c2ccccc2)O1, C13H16O2

Rotational constants (GHz): 1.249, 0.354, 0.328

31
CC(=O)[C@@H]1CCC[C@@H](c2ccccc2)O1 C13H16O2
H 3.2723 0.6936 3.0636
H -0.5641 -3.6572 -0.6176
C -0.5758 -2.8593 -1.3616
H 0.3525 -2.3056 -1.2368
C 2.2256 1.1125 -0.6225
H -3.0300 0.0833 1.3586
H 4.8812 1.6091 1.4221
H -2.4192 0.8317 -1.5327
H -3.8243 -0.5586 -0.0832
H -0.6398 -3.2840 -2.3584
H -3.1331 1.8746 -0.3141
H 0.9975 0.0409 2.3394
O -2.6614 -1.8550 -1.9304
H -2.0853 -2.0642 0.9630
H 4.2053 1.8719 -0.9451
H -0.6441 2.2869 -0.6105
H 1.9342 1.2208 -1.6601
C 2.9803 0.8150 2.0299
H -0.0563 -0.0294 -1.2016
C -2.8834 -0.1763 0.3085
C 3.5054 1.4791 -0.2210
C 1.3137 0.6001 0.2976
C -1.7691 -1.9737 -1.1201
C -1.0304 1.4590 -0.0143
O -0.5496 -0.8252 0.6415
H -1.0356 1.7764 1.0316
C 3.8854 1.3309 1.1081
C -2.4293 1.0562 -0.4639
C -0.0843 0.2709 -0.1434
C 1.6994 0.4520 1.6284
C -1.8376 -1.2766 0.2453

## CC(=O)[C@@H]1CCC[C@H](c2ccccc2)O1, C13H16O2

Rotational constants (GHz): 1.211, 0.342, 0.291

31
CC(=O)[C@@H]1CCC[C@H](c2ccccc2)O1 C13H16O2
H 2.7853 -1.6224 -0.7926
H 0.7080 -1.6166 0.4265
C 0.2589 -0.1655 2.7241
H 0.9407 1.2910 1.2779
C 2.6675 0.6935 -3.2630
C 1.4993 1.3486 -2.8881
C -3.0834 -0.5827 0.8822
H 2.1174 0.0235 1.6143
H 4.0329 -0.8960 -2.7940
H -3.0181 1.2566 -0.1952
C 2.4277 -0.7833 -1.3764
O -3.8992 -1.1024 1.6112
H 1.1313 2.1761 -3.4785
H 0.4681 -1.2088 2.9766
H -1.8337 -0.3870 3.2841
C 0.5482 -0.5415 0.2629
C 3.1313 -0.3750 -2.5042
H -4.5432 0.3364 -0.3570
O -0.8452 -0.3167 0.0814
C -3.4620 0.2661 -0.2963
C 0.7993 0.9426 -1.7576
H 3.2087 1.0100 -4.1432
C -1.6063 -0.7633 1.1887
H -0.1131 1.4444 -1.4689
C 1.2606 -0.1272 -0.9932
H -1.4780 1.0490 2.3188
C 1.0531 0.2232 1.4828
C -1.2326 -0.0074 2.4589
H -3.0498 -0.1665 -1.2066
H -1.4369 -1.8366 1.3453
H 0.5633 0.4377 3.5791